Geometry and vibrations of C=CO[C@H](/C=C\P(C)C)CCO, C9H17O2P (calculated, gas phase, Å, at the energy minimum)

Frequencies (harmonic, cm-1): 33, 52, 75, 88, 112, 155, 164, 186, 198, 212, 217, 239, 254, 287, 318, 385, 398, 494, 514, 525, 573, 624, 692, 712, 731, 733, 742, 816, 834, 851, 893, 909, 929, 954, 971, 995, 1001, 1017, 1037, 1094, 1106, 1118, 1191, 1234, 1246, 1263, 1318, 1331, 1343, 1348, 1363, 1386, 1407, 1413, 1430, 1453, 1466, 1467, 1476, 1481, 1486, 1511, 1665, 1675, 3016, 3026, 3029, 3041, 3069, 3094, 3106, 3108, 3116, 3117, 3129, 3133, 3151, 3172, 3203, 3268, 3707
Zero-point energy: 650.0 kJ/mol
Entropy at 298.15 K (vibrations below 60 cm^-1 counted as 60): 507.4 J/(mol K)
Rotational constants (GHz): 1.129, 0.494, 0.433

29
C9H17O2P
C 1.0496 -0.0625 1.1905
C 2.7544 -1.4712 -1.6095
H 0.6622 -0.2780 -0.8973
H -1.5881 -0.3936 -1.1251
H 1.7701 -0.3906 1.9331
C 0.2437 -2.1597 0.0689
H 0.5163 -2.8283 -0.7474
H -2.0633 2.4364 2.3746
H 0.5133 -2.6504 1.0075
H 3.8188 -1.6411 -1.6859
O 2.4266 -1.1703 -0.3280
O -1.6756 -1.3521 -1.2032
H -2.7652 0.8995 1.8273
H -1.5664 -1.2910 0.8679
P -1.0086 1.6189 0.3118
C -2.3836 1.8662 1.5014
H -1.1866 3.9392 -0.3642
H 0.3442 1.4685 2.4193
C 1.0523 -0.8721 -0.0695
H -0.2374 3.7990 1.1305
H 0.4864 3.3760 -0.4346
C 1.9537 -1.5594 -2.6735
C -0.4289 3.3521 0.1541
H 0.8837 -1.4256 -2.6385
H -1.7765 -2.8723 0.1259
C -1.2572 -1.9203 0.0273
C 0.2486 0.9756 1.4542
H 2.4066 -1.7934 -3.6235
H -3.1932 2.4007 1.0057